## Bonds broken and formed (computed, gas phase, 298.15 K, bond dissociation enthalpies in kcal/mol, ±0.5 kcal/mol)

Fc1cc(C2CC2)[nH]n1 + OO (hydrogen peroxide) → Oc1cc(F)n[nH]1 + OC1CC1 (hydroxycyclopropane): ΔH -48.6 kcal/mol
  broken: C-C in Fc1cc(C2CC2)[nH]n1 120.3, O-O in OO (hydrogen peroxide) 50.1
  formed: C-O in Oc1cc(F)n[nH]1 116.3, C-O in OC1CC1 (hydroxycyclopropane) 102.7

CN1CCC(C(=O)O)CC1=O + OO (hydrogen peroxide) → O=C(O)C1CCN(CO)C(=O)C1 + O (water): ΔH -67.7 kcal/mol
  broken: C-H in CN1CCC(C(=O)O)CC1=O 93.9, O-O in OO (hydrogen peroxide) 50.1
  formed: C-O in O=C(O)C1CCN(CO)C(=O)C1 93.1, H-O in O (water) 118.6

COC(=O)CC(=O)OC + Br (hydrogen bromide) → COC(=O)CC(=O)OCBr + [H][H] (hydrogen): ΔH 14.7 kcal/mol
  broken: C-H in COC(=O)CC(=O)OC 99.9, Br-H in Br (hydrogen bromide) 87.2
  formed: C-Br in COC(=O)CC(=O)OCBr 68.3, H-H in [H][H] (hydrogen) 104.1